## Calculated enthalpies of homolysis (gas phase, 298.15 K, machine-learned potential, ±0.6 kcal/mol)

### CCCC(=O)c1cccc(C#N)c1

bond	radicals formed	enthalpy of homolysis (kcal/mol)
C-C	CCCC(=O)c1c[c]ccc1 + [C]#N	133.0
C-H	CCCC(=O)c1cc[c]c(C#N)c1 + hydrogen atom ([H])	114.7
C-H	CCCC(=O)c1[c]c(C#N)ccc1 + hydrogen atom ([H])	113.5
C-H	CCCC(=O)c1c[c]cc(C#N)c1 + hydrogen atom ([H])	113.4
C-H	CCCC(=O)c1[c]ccc(C#N)c1 + hydrogen atom ([H])	112.6
C-H	[CH2]CCC(=O)c1cccc(C#N)c1 + hydrogen atom ([H])	101.6
C-H	C[CH]CC(=O)c1cccc(C#N)c1 + hydrogen atom ([H])	99.2
C-C	CCC[C]=O + N#Cc1c[c]ccc1	97.8
C-H	CC[CH]C(=O)c1cccc(C#N)c1 + hydrogen atom ([H])	91.8
C-C	methyl radical ([CH3]) + [CH2]CC(=O)c1cccc(C#N)c1	89.8
C-C	[CH2]CC + N#Cc1cccc([C]=O)c1	85.5
C-C	ethyl radical ([CH2]C) + [CH2]C(=O)c1cccc(C#N)c1	83.8

### CCCC(=O)c1cccc(C(=O)O)c1

bond	radicals formed	enthalpy of homolysis (kcal/mol)
C-H	CCCC(=O)c1cc[c]c(C(=O)O)c1 + hydrogen atom ([H])	114.0
C-H	CCCC(=O)c1[c]c(C(=O)O)ccc1 + hydrogen atom ([H])	113.6
C-H	CCCC(=O)c1c[c]cc(C(=O)O)c1 + hydrogen atom ([H])	113.1
C-H	CCCC(=O)c1[c]ccc(C(=O)O)c1 + hydrogen atom ([H])	112.4
O-H	CCCC(=O)c1cccc(C([O])=O)c1 + hydrogen atom ([H])	109.9
C-O	CCCC(=O)c1cccc([C]=O)c1 + hydroxyl radical ([OH])	109.9
C-C	CCCC(=O)c1c[c]ccc1 + O=[C]O	106.8
C-H	[CH2]CCC(=O)c1cccc(C(=O)O)c1 + hydrogen atom ([H])	101.5
C-H	C[CH]CC(=O)c1cccc(C(=O)O)c1 + hydrogen atom ([H])	99.4
C-C	CCC[C]=O + O=C(O)c1c[c]ccc1	98.2
C-H	CC[CH]C(=O)c1cccc(C(=O)O)c1 + hydrogen atom ([H])	91.8
C-C	methyl radical ([CH3]) + [CH2]CC(=O)c1cccc(C(=O)O)c1	89.6
C-C	[CH2]CC + O=[C]c1cccc(C(=O)O)c1	85.2
C-C	ethyl radical ([CH2]C) + [CH2]C(=O)c1cccc(C(=O)O)c1	83.9